## Electron affinities of radicals (calculated, isolated molecules, 298.15 K, from a machine-learned potential, ±0.5 kcal/mol)

radical           anion              electron affinity (kcal/mol)
[O]C(=CCO)CC1CO1  [O-]C(=CCO)CC1CO1  54.8